**Bond dissociation enthalpy by substituent, calculated (isolated molecules, 298.15 K, from a machine-learned potential, ±1.8 kJ/mol)**

substituent,molecule,product,bond dissociation enthalpy (kJ/mol)
mercapto,CC(S)CCF,[CH2]C(S)CCF + [H],422
aminomethyl,CC(CN)CCF,[CH2]C(CN)CCF + [H],422
chloro,CC(Cl)CCF,[CH2]C(Cl)CCF + [H],426
cyclopropyl,CC(CCF)C1CC1,[CH2]C(CCF)C1CC1 + [H],426
diazomethyl,CC(C=[N+]=[N-])CCF,[CH2]C(C=[N+]=[N-])CCF + [H],426
dimethylamino,CC(CCF)N(C)C,[CH2]C(CCF)N(C)C + [H],427
peroxycarboxy,CC(CCF)C(=O)OO,[CH2]C(CCF)C(=O)OO + [H],429
ethynyl,C#CC(C)CCF,C#CC([CH2])CCF + [H],430

substituent,molecule,product,bond dissociation enthalpy (kJ/mol)
methylthio,CSNC(=O)NCCl,CS[NH] + O=[C]NCCl,330
bromo,O=C(NBr)NCCl,O=[C]NCCl + [NH]Br,351
ethyl,CCNC(=O)NCCl,CC[NH] + O=[C]NCCl,402
2-hydroxyethyl,O=C(NCCl)NCCO,O=[C]NCCl + [NH]CCO,403
aminomethyl,NCNC(=O)NCCl,[NH]CN + O=[C]NCCl,403
benzyl,O=C(NCCl)NCc1ccccc1,O=[C]NCCl + [NH]Cc1ccccc1,405
methoxymethyl,COCNC(=O)NCCl,COC[NH] + O=[C]NCCl,407
H,NC(=O)NCCl,[NH2] + O=[C]NCCl,413

substituent,molecule,product,bond dissociation enthalpy (kJ/mol)
vinyl,C=CCNC(=O)OCC(=O)OC,[CH2]C=C + COC(=O)COC([NH])=O,343
ethynyl,C#CCNC(=O)OCC(=O)OC,C#C[CH2] + COC(=O)COC([NH])=O,346
methoxy,COCNC(=O)OCC(=O)OC,[CH2]OC + COC(=O)COC([NH])=O,407
trifluoromethyl,COC(=O)COC(=O)NCC(F)(F)F,COC(=O)COC([NH])=O + [CH2]C(F)(F)F,408
tert-butyl,COC(=O)COC(=O)NCC(C)(C)C,COC(=O)COC([NH])=O + [CH2]C(C)(C)C,411
benzyl,COC(=O)COC(=O)NCCc1ccccc1,COC(=O)COC([NH])=O + [CH2]Cc1ccccc1,414
aminomethyl,COC(=O)COC(=O)NCCN,COC(=O)COC([NH])=O + [CH2]CN,415
methylsulfonyl,COC(=O)COC(=O)NCS(C)(=O)=O,COC(=O)COC([NH])=O + [CH2]S(C)(=O)=O,425